Distorted molecules, calculated positions (Å) and forces (eV/Å, ±0.009). Atoms in the order of the SMILES, hydrogens last

C=C(C)/C(C)=C\c1cccs1:

Energy above the relaxed shape: 0.981 eV

| atom | x (Å) | y (Å) | z (Å) | Fx (eV/Å) | Fy (eV/Å) | Fz (eV/Å) |
| --- | --- | --- | --- | --- | --- | --- |
| C1 | -0.695 | -0.821 | 2.259 | 0.000 | 0.018 | -0.006 |
| C2 | -0.894 | -0.709 | 0.943 | -0.033 | 0.009 | 0.014 |
| C3 | -2.061 | 0.037 | 0.363 | -0.006 | -0.005 | -0.017 |
| C4 | -0.002 | -1.393 | -0.033 | 0.008 | -0.286 | 0.321 |
| C5 | -0.100 | -2.891 | -0.051 | 1.079 | -1.083 | 3.043 |
| C6 | 0.814 | -0.746 | -0.883 | 0.058 | 0.006 | -0.039 |
| C7 | 1.055 | 0.689 | -0.957 | -0.020 | -0.045 | -0.052 |
| C8 | 0.859 | 1.691 | -0.037 | -0.031 | 0.025 | 0.055 |
| C9 | 1.232 | 2.972 | -0.519 | 0.013 | -0.026 | -0.012 |
| C10 | 1.715 | 2.933 | -1.797 | 0.006 | 0.027 | -0.004 |
| S11 | 1.715 | 1.340 | -2.415 | -0.002 | -0.011 | -0.003 |
| H12 | -1.365 | -0.350 | 2.967 | 0.004 | -0.001 | -0.010 |
| H13 | 0.143 | -1.377 | 2.657 | -0.003 | -0.003 | -0.002 |
| H14 | -2.696 | -0.644 | -0.207 | 0.006 | 0.006 | 0.013 |
| H15 | -2.661 | 0.499 | 1.145 | 0.002 | 0.002 | 0.003 |
| H16 | -1.721 | 0.810 | -0.326 | -0.006 | 0.005 | -0.002 |
| H17 | 0.322 | -3.428 | 1.194 | -1.313 | 1.611 | -3.854 |
| H18 | 0.510 | -3.322 | -0.843 | 0.123 | -0.109 | 0.239 |
| H19 | -1.135 | -3.206 | -0.193 | 0.089 | -0.124 | 0.311 |
| H20 | 1.367 | -1.347 | -1.597 | 0.019 | -0.007 | 0.001 |
| H21 | 0.476 | 1.507 | 0.955 | 0.007 | 0.000 | -0.012 |
| H22 | 1.153 | 3.880 | 0.058 | 0.003 | 0.011 | 0.006 |
| H23 | 2.069 | 3.752 | -2.400 | -0.004 | -0.019 | 0.007 |

O=C(O)C[C@@H]1O[C@H]1c1ccco1:

Energy above the relaxed shape: 4.804 eV

| atom | x (Å) | y (Å) | z (Å) | Fx (eV/Å) | Fy (eV/Å) | Fz (eV/Å) |
| --- | --- | --- | --- | --- | --- | --- |
| O1 | 1.923 | -0.758 | 2.930 | -0.944 | -5.767 | 3.126 |
| C2 | 2.254 | 0.236 | 2.503 | 1.237 | 6.668 | -3.375 |
| O3 | 3.370 | 1.021 | 2.885 | -1.087 | -1.457 | -0.132 |
| C4 | 1.410 | 0.923 | 1.373 | 1.498 | 1.401 | 3.491 |
| C5 | 0.515 | 0.004 | 0.730 | 15.737 | 9.747 | -15.435 |
| O6 | 1.187 | -0.763 | -0.375 | -1.315 | 1.602 | 0.332 |
| C7 | 0.294 | 0.295 | -0.814 | 1.144 | 2.496 | 2.358 |
| C8 | -0.961 | -0.167 | -1.353 | -0.050 | 1.001 | 0.141 |
| C9 | -1.492 | -1.338 | -1.305 | -3.809 | -6.656 | -2.254 |
| C10 | -2.874 | -1.295 | -2.082 | 5.136 | 4.435 | 2.300 |
| C11 | -2.903 | 0.053 | -2.329 | -2.582 | -3.367 | -0.377 |
| O12 | -1.879 | 0.657 | -1.869 | 2.767 | 5.025 | 0.072 |
| H13 | 3.865 | 0.489 | 3.537 | -0.342 | 0.305 | -0.296 |
| H14 | 2.094 | 1.452 | 0.785 | 0.954 | 0.313 | -1.583 |
| H15 | 0.912 | 1.782 | 1.873 | -0.275 | -0.679 | -0.043 |
| H16 | -0.080 | -0.351 | 1.155 | -15.865 | -10.133 | 10.963 |
| H17 | 0.626 | 1.436 | -1.231 | -0.280 | -3.522 | 1.075 |
| H18 | -1.061 | -2.328 | -1.126 | 0.134 | 0.821 | 0.443 |
| H19 | -3.625 | -1.865 | -2.416 | -2.051 | -2.809 | -0.603 |
| H20 | -3.699 | 0.606 | -2.773 | -0.008 | 0.577 | -0.203 |